Car of single atoms of C, H, N and O, C6H7N9O4, calculated:

Start (Å):
H -4.19 -0.00 -0.12
N -3.04 -0.00 -0.06
N -1.76 -0.07 -0.09
C -0.58 -0.00 -0.02
C 0.79 -0.04 -0.05
N 1.94 0.05 -0.03
O 3.28 0.04 -0.01
O 4.26 0.28 0.08
N 4.30 1.56 -0.07
H 3.28 1.62 0.07
C 2.08 1.79 0.01
H 1.44 2.97 -0.03
H 0.47 3.42 0.04
O -0.72 3.40 0.15
C -1.81 3.22 0.07
N -2.54 1.90 0.01
H -3.50 1.87 -0.01
C -4.33 1.30 -0.05
H -1.39 -1.37 0.08
H -3.75 -1.25 -0.02
O -3.25 -2.37 -0.03
N -2.03 -2.30 0.03
N 3.78 -1.22 -0.13
N 1.44 -1.31 -0.08
C 1.99 -2.31 0.03
N 3.10 -2.34 -0.05

Relaxed: C5H3N6O, CHNO, H2NO and HNO
Energy released: 5785 kJ/mol, ±2%

Heated to 2200 K, 1.5 ps at each temperature: C4H2N4, CHNO, H2NO, CHN, HNO and NO


Spring of single atoms of C, C25:

Start (Å):
C (1.75, 0.03, 0.06); C (1.40, 1.10, 0.27); C (0.48, 1.77, 0.51); C (-0.58, 1.66, 0.89); C (-1.42, 0.96, 0.95); C (-1.80, -0.07, 1.18); C (-1.32, -1.13, 1.45); C (-0.46, -1.85, 1.56); C (0.78, -1.62, 1.92); C (1.64, -0.78, 2.19); C (1.78, 0.31, 2.33); C (1.27, 1.25, 2.62); C (0.34, 1.66, 2.88); C (-0.84, 1.53, 3.13); C (-1.62, 0.56, 3.23); C (-1.60, -0.46, 3.69); C (-1.02, -1.41, 3.81); C (-0.03, -1.68, 4.07); C (1.13, -1.39, 4.32); C (1.81, -0.50, 4.53); C (1.66, 0.53, 4.70); C (1.09, 1.44, 4.92); C (-0.11, 1.69, 5.35); C (-1.11, 1.27, 5.38); C (-1.93, 0.38, 5.68)

Relaxed: C25
Energy released: 1084 kcal/mol, ±2%